## Geometry (calculated, gas phase, Å, at the energy minimum)

27
C10H14N2O
C 1.5175 0.6078 0.1328
H 4.1679 2.7836 -1.6570
C -1.8183 -0.6252 1.4795
H -2.4562 -3.1778 -0.5669
C 2.0986 2.2254 -1.5631
H -2.6304 -0.2039 -1.1297
C 3.4272 2.1752 -1.1577
C 2.8542 0.5477 0.5230
H 1.8040 2.8642 -2.3834
H -1.3444 -1.2544 2.2280
C -1.7984 -2.5031 -0.0214
H 3.1258 -0.1235 1.3247
H 4.8370 1.2905 0.1989
O 0.9090 -1.2827 1.4351
H -1.0535 -2.1044 -0.7238
N -2.5974 -1.4573 0.5965
C 3.8037 1.3343 -0.1144
N -0.7521 0.1396 0.8420
H -1.2713 -3.0631 0.7472
H -3.9046 0.0860 0.0792
H 0.1205 1.4707 -1.2649
H -3.9749 -1.3397 -0.9597
H -0.9594 1.0397 0.4517
C 1.1453 1.4453 -0.9183
H -2.4898 0.0798 1.9672
C 0.5454 -0.2700 0.8600
C -3.3053 -0.6847 -0.4054

Structure: CN(C)CNC(=O)c1ccccc1

25
C10H10BrNO3
C -2.5987 -1.2156 -0.2573
C -4.7251 -2.0702 0.1268
C 1.9856 0.1426 1.0218
O -0.1410 1.9860 -1.2639
H -0.1326 -0.9098 -0.0145
C 3.2752 0.1687 1.5397
H -5.7388 -1.8154 -0.1562
Br -1.7167 -0.7661 -2.8688
C -1.7887 -0.1597 -0.9723
H -4.4450 -3.0434 -0.2662
H 2.2744 2.5701 -1.3148
H 5.2175 1.0712 1.4266
H -2.2800 0.8031 -1.0309
H 4.5917 2.6108 -0.4066
H -4.6114 -2.0693 1.2071
O -3.8995 -1.0510 -0.4571
H 1.2598 -0.5327 1.4544
C 1.6321 1.0071 -0.0144
C 3.8627 1.9209 -0.0066
C 4.2149 1.0538 1.0235
N -0.5215 -0.0581 -0.3845
C 2.5739 1.9018 -0.5208
H 3.5428 -0.4969 2.3475
O -2.0991 -2.0910 0.4029
C 0.2677 1.0432 -0.6154

Structure: COC(=O)[C@H](Br)NC(=O)c1ccccc1

28
C11H13NO3
H -1.7676 -0.3691 -1.5698
H 0.6625 0.4736 -0.2794
H 2.1284 -0.6981 0.5161
H 0.3813 1.1324 -4.8923
C 0.0019 -1.5567 3.0213
H -2.8831 1.8346 -1.5337
H 3.0248 -2.1216 4.4425
H -1.0589 -1.6249 3.2136
C -0.6454 -0.7197 0.7916
C 2.7180 -1.3897 2.4492
H -2.7314 1.1693 0.1033
C -2.1826 1.5686 -0.7451
H -0.1178 2.7525 -4.3764
C -1.2033 0.5030 -1.2386
H 0.6068 -2.2684 4.9491
O 0.7737 1.3277 -2.3417
C -0.4671 1.7519 -4.6164
H 3.7725 -1.3353 2.2196
C 1.7827 -1.0179 1.4901
C -0.3965 1.0376 -2.3996
N -0.2676 0.0974 -0.2196
C 2.2966 -1.8354 3.6968
H -1.6396 2.4603 -0.4329
O -1.1501 1.1850 -3.4897
H -1.1996 1.7811 -5.4139
O -1.7947 -1.1235 0.9005
C 0.9369 -1.9194 3.9811
C 0.4194 -1.0950 1.7742

Structure: COC(=O)[C@H](C)NC(=O)c1ccccc1

29
C11H13NO4
H -0.8279 -1.0200 -3.4362
O -1.5502 1.6086 -0.3108
C -0.5871 1.0438 0.2026
C -0.1136 -4.4136 -2.1839
H -0.1592 -4.8860 -1.2068
C -0.0956 -2.2617 -1.2935
H -0.7057 -4.9622 -2.9060
C 0.1241 1.6416 1.3730
H 0.6067 -0.6248 0.2527
O 0.8677 -2.5440 -0.6225
H -1.8423 1.1998 -2.0796
C -0.5506 2.6267 2.0922
C -0.7718 -0.9049 -1.2875
C 0.0475 3.2171 3.1971
O -0.6994 -3.1046 -2.1264
C 1.3304 2.8391 3.5805
O -1.7719 0.6614 -2.8831
H 0.2593 0.2251 -2.7928
C 2.0138 1.8690 2.8559
H 1.9696 0.5323 1.1922
C -0.7234 -0.2461 -2.6790
H -1.8275 -1.0565 -1.0450
H -0.4840 3.9741 3.7559
N -0.1187 -0.1372 -0.2480
H 1.7990 3.3033 4.4366
H -1.5399 2.9141 1.7677
H 3.0161 1.5836 3.1414
H 0.9224 -4.3460 -2.5031
C 1.4123 1.2680 1.7564

Structure: COC(=O)[C@H](CO)NC(=O)c1ccccc1

31
C12H13NO5
H 0.7950 -1.8156 0.9879
H 0.9855 0.4808 -0.7587
C -1.2269 -0.6565 3.9948
C 0.8159 -0.7283 0.9276
H 0.0300 1.3432 -5.0040
O -0.3630 -1.1021 2.9416
C 2.2266 -0.2378 1.2013
H 4.0099 0.8235 2.7948
C -0.8347 -0.5048 -0.7989
H -3.2868 -0.1143 -1.6424
O 2.8380 0.4952 0.4680
H 4.7152 -0.5693 1.9539
C -0.7003 1.0380 -4.2685
O -1.6038 -1.1813 -0.1338
H 4.2167 -0.7247 3.6626
C -1.2176 0.0895 -2.1122
C 3.9987 -0.2595 2.7092
O 2.6826 -0.7119 2.3569
C -2.0580 1.1804 -4.5316
C -2.5779 0.2206 -2.3854
N 0.4361 -0.2691 -0.3732
H -2.1939 -0.3778 3.5854
H -0.7897 0.1982 4.5040
C -2.9964 0.7709 -3.5888
H -2.3840 1.6043 -5.4708
H 0.7793 0.3683 -2.8755
H -1.3220 -1.5001 4.6677
C -0.1158 -0.1816 2.0147
O -0.5278 0.9464 2.0262
C -0.2787 0.4961 -3.0598
H -4.0520 0.8792 -3.7930

Structure: COC(=O)C(NC(=O)c1ccccc1)C(=O)OC

31
C12H13NO5
C 0.9285 -0.7454 1.3441
O 0.0404 -1.0124 2.4342
C -0.7393 -0.7425 -2.0157
O 2.3845 0.3033 2.9447
C -0.7408 0.6068 -2.3689
C -2.1279 -1.2377 -3.9231
O 0.3227 -2.4390 -0.7349
H -1.3952 -2.7066 -2.5227
H 3.7920 2.4017 0.2721
H -0.1783 1.3296 -1.7934
H -2.0800 0.5914 4.3310
H 4.3550 1.3292 1.5862
C -0.6206 0.0716 2.8854
C -2.1338 0.1103 -4.2700
C -1.4262 -1.6642 -2.8044
N 0.2607 -0.3575 0.1573
O 2.4632 0.9829 0.8037
C -1.4346 1.0301 -3.4968
H 1.4106 -1.7007 1.1481
H -1.4239 2.0745 -3.7734
H -0.1336 0.5653 0.1245
H -2.6663 -1.9542 -4.5267
O -0.5204 1.1575 2.3673
C 1.9909 0.2508 1.8119
H -2.6758 0.4418 -5.1441
C 3.5131 1.8848 1.1824
C -0.0097 -1.2713 -0.8244
H 3.1505 2.5832 1.9312
H -2.0600 -1.1380 3.8820
C -1.4545 -0.2573 4.0804
H -0.7911 -0.4881 4.9120

Structure: COC(=O)[C@H](NC(=O)c1ccccc1)OC(C)=O